Calculated conformers (gas phase, atoms numbered as in the SMILES, hydrogens last, from a machine-learned potential, ±0.4 kJ/mol)

NC(=O)n1c(C=O)cc(OC(=O)[C@H]2CN2)c1CO:

conformer	shape	energy above the lowest (kJ/mol)
1	H19-N1-C2-O3 -171°; N1-C2-N4-C5 -15°; N4-C5-C6-O7 4°; C8-C9-O10-C11 -40°; C9-O10-C11-O12 4°; hydrogen bond N1-H···O7 1.69 Å; hydrogen bond O18-H···O3 1.95 Å	0.00
2	H19-N1-C2-O3 6°; N1-C2-N4-C5 17°; N4-C5-C6-O7 -4°; C8-C9-O10-C11 33°; C9-O10-C11-O12 -8°; hydrogen bond N1-H···O7 1.69 Å; hydrogen bond O18-H···O3 1.96 Å	5.57
3	H19-N1-C2-O3 172°; N1-C2-N4-C5 16°; N4-C5-C6-O7 -2°; C8-C9-O10-C11 -38°; C9-O10-C11-O12 -2°; hydrogen bond N1-H···O7 1.69 Å; hydrogen bond O18-H···O3 1.95 Å	6.50
4	H19-N1-C2-O3 -8°; N1-C2-N4-C5 -27°; N4-C5-C6-O7 4°; C8-C9-O10-C11 101°; C9-O10-C11-O12 3°; hydrogen bond N1-H···O7 1.71 Å; hydrogen bond O18-H···O12 2.21 Å	16.97
5	H19-N1-C2-O3 169°; N1-C2-N4-C5 157°; N4-C5-C6-O7 176°; C8-C9-O10-C11 -15°; C9-O10-C11-O12 1°; hydrogen bond N1-H···O18 1.90 Å	23.83

NC(=O)n1cc(Cl)nc1C(F)F:

conformer	shape	energy above the lowest (kJ/mol)
1	H13-N1-C2-O3 -2°; N1-C2-N4-C5 -165°; N8-C9-C10-F11 120°	0.00
2	H13-N1-C2-O3 -7°; N1-C2-N4-C5 -164°; N8-C9-C10-F11 -8°	11.90
3	H13-N1-C2-O3 8°; N1-C2-N4-C5 -22°; N8-C9-C10-F11 111°	13.00
4	H13-N1-C2-O3 9°; N1-C2-N4-C5 -26°; N8-C9-C10-F11 126°	15.91
5	H13-N1-C2-O3 -150°; N1-C2-N4-C5 -149°; N8-C9-C10-F11 -118°	29.40

NC(=O)n1cc(S(=O)(=O)[C@H](N)F)nc1O:

conformer	shape	energy above the lowest (kJ/mol)
1	H16-N1-C2-O3 -179°; N1-C2-N4-C5 180°; C5-C6-S7-O8 132°; C6-S7-C10-N11 167°; S7-C10-N11-H20 -41°	0.00
2	H16-N1-C2-O3 -165°; N1-C2-N4-C5 3°; C5-C6-S7-O8 10°; C6-S7-C10-N11 -69°; S7-C10-N11-H20 174°; hydrogen bond O15-H···O3 1.76 Å	0.54
3	H16-N1-C2-O3 179°; N1-C2-N4-C5 180°; C5-C6-S7-O8 5°; C6-S7-C10-N11 -68°; S7-C10-N11-H20 176°	1.17

NC(=O)n1ccnc1:

conformer	shape	energy above the lowest (kJ/mol)
1	H9-N1-C2-O3 10°; N1-C2-N4-C5 -10°	0.00
2	H9-N1-C2-O3 10°; N1-C2-N4-C5 171°	0.08

NC(=O)n1ccnc1C[C@H]1NCC[C@@H]1/C(S)=N/O:

conformer	shape	energy above the lowest (kJ/mol)
1	H19-N1-C2-O3 5°; N1-C2-N4-C5 155°; N7-C8-C9-C10 -83°; C8-C9-C10-N11 -58°; C13-C14-C15-S16 159°; hydrogen bond N1-H···N11 1.89 Å	0.00
2	H19-N1-C2-O3 155°; N1-C2-N4-C5 156°; N7-C8-C9-C10 -83°; C8-C9-C10-N11 -53°; C13-C14-C15-S16 154°; hydrogen bond N1-H···N11 1.98 Å	1.76
3	H19-N1-C2-O3 5°; N1-C2-N4-C5 154°; N7-C8-C9-C10 -83°; C8-C9-C10-N11 -45°; C13-C14-C15-S16 71°; hydrogen bond N1-H···N11 1.98 Å	10.48
4	H19-N1-C2-O3 -10°; N1-C2-N4-C5 24°; N7-C8-C9-C10 -93°; C8-C9-C10-N11 -57°; C13-C14-C15-S16 163°	18.53
5	H19-N1-C2-O3 9°; N1-C2-N4-C5 -22°; N7-C8-C9-C10 107°; C8-C9-C10-N11 -178°; C13-C14-C15-S16 -64°	18.69

NC(=O)n1ccnc1C[C@H]1NCC[C@@H]1/C(S)=N\O:

conformer	shape	energy above the lowest (kJ/mol)
1	H19-N1-C2-O3 10°; N1-C2-N4-C5 -29°; N7-C8-C9-C10 116°; C8-C9-C10-N11 -165°; C13-C14-C15-S16 121°	0.00
2	H19-N1-C2-O3 5°; N1-C2-N4-C5 149°; N7-C8-C9-C10 40°; C8-C9-C10-N11 -68°; C13-C14-C15-S16 -35°; hydrogen bond N11-H···N7 2.19 Å	0.29
3	H19-N1-C2-O3 6°; N1-C2-N4-C5 -28°; N7-C8-C9-C10 45°; C8-C9-C10-N11 -69°; C13-C14-C15-S16 -35°; hydrogen bond N11-H···N7 2.18 Å	0.39
4	H19-N1-C2-O3 152°; N1-C2-N4-C5 -25°; N7-C8-C9-C10 95°; C8-C9-C10-N11 66°; C13-C14-C15-S16 127°	3.68
5	H19-N1-C2-O3 154°; N1-C2-N4-C5 -14°; N7-C8-C9-C10 106°; C8-C9-C10-N11 -170°; C13-C14-C15-S16 -17°	6.06